Bond dissociation enthalpies, computed (gas phase, 298.15 K, ±2 kJ/mol)

**CC(=O)Nc1cc(O)ncn1**

bond: radicals formed; bond dissociation enthalpy (kJ/mol)
C-C: methyl radical, [CH3] + O=[C]Nc1cc(O)ncn1; 373
C-N: acetyl radical, C[C]=O + [NH]c1cc(O)ncn1; 383
C-N: CC([NH])=O + Oc1c[c]ncn1; 472
C-O: CC(=O)Nc1c[c]ncn1 + hydroxyl radical, [OH]; 489
C-H: [CH2]C(=O)Nc1cc(O)ncn1 + hydrogen atom, [H]; 410
N-H: CC(=O)[N]c1cc(O)ncn1 + hydrogen atom, [H]; 458
C-H: CC(=O)Nc1[c]c(O)ncn1 + hydrogen atom, [H]; 488
O-H: CC(=O)Nc1cc([O])ncn1 + hydrogen atom, [H]; 438
C-H: CC(=O)Nc1cc(O)n[c]n1 + hydrogen atom, [H]; 456

**COCC(=O)N(C)CCN**

C-O: methyl radical, [CH3] + CN(CCN)C(=O)C[O]; 345
C-O: methoxy radical, C[O] + [CH2]C(=O)N(C)CCN; 337
C-C: [CH2]OC + CN([C]=O)CCN; 335
C-N: COC[C]=O + C[N]CCN; 375
C-N: COCC(=O)[N]CCN + methyl radical, [CH3]; 372
C-N: C[N]C(=O)COC + [CH2]CN; 381
C-C: [CH2]N(C)C(=O)COC + [CH2]N; 317
C-N: [CH2]CN(C)C(=O)COC + amino radical, [NH2]; 363
C-H: [CH2]OCC(=O)N(C)CCN + hydrogen atom, [H]; 404
C-H: CO[CH]C(=O)N(C)CCN + hydrogen atom, [H]; 376
C-H: [CH2]N(CCN)C(=O)COC + hydrogen atom, [H]; 387
C-H: COCC(=O)N(C)[CH]CN + hydrogen atom, [H]; 397
C-H: COCC(=O)N(C)C[CH]N + hydrogen atom, [H]; 375
N-H: COCC(=O)N(C)CC[NH] + hydrogen atom, [H]; 415

**FC(F)(F)c1cnon1**

C-F: fluorine atom, [F] + F[C](F)c1cnon1; 500
C-C: F[C](F)F + [c]1cnon1; 464
C-H: FC(F)(F)c1[c]non1 + hydrogen atom, [H]; 506

**O=CN1CC1**

C-N: formyl radical, [CH]=O + C1C[N]1; 350
C-H: O=[C]N1CC1 + hydrogen atom, [H]; 394
C-H: O=CN1[CH]C1 + hydrogen atom, [H]; 442